Computed conformers (isolated molecules, atoms numbered as in the SMILES, hydrogens last, ±0.004 eV):

**O=C(NCO)c1cccc(Br)c1**

conformer  shape                                                                                                 energy above the lowest (eV)
1          O1-C2-N3-C4 -5°; C2-N3-C4-O5 -65°; N3-C4-O5-H16 68°; O1-C2-C6-C7 20°; hydrogen bond O5-H···O1 2.30 Å  0.000
2          O1-C2-N3-C4 5°; C2-N3-C4-O5 65°; N3-C4-O5-H16 -68°; O1-C2-C6-C7 159°                                  0.006
3          O1-C2-N3-C4 4°; C2-N3-C4-O5 65°; N3-C4-O5-H16 -68°; O1-C2-C6-C7 20°                                   0.032
4          O1-C2-N3-C4 -5°; C2-N3-C4-O5 -65°; N3-C4-O5-H16 68°; O1-C2-C6-C7 162°                                 0.036

**CO/C(Cc1ccco1)=N/Cc1ccc(N)cc1**

conformer  shape                                                                                            energy above the lowest (eV)
1          C1-O2-C3-C4 -178°; O2-C3-C4-C5 87°; C3-C4-C5-C6 -12°; C3-N10-C11-C12 78°; N10-C11-C12-C13 58°    0.000
2          C1-O2-C3-C4 178°; O2-C3-C4-C5 -98°; C3-C4-C5-C6 5°; C3-N10-C11-C12 87°; N10-C11-C12-C13 -135°    0.024
3          C1-O2-C3-C4 -179°; O2-C3-C4-C5 114°; C3-C4-C5-C6 141°; C3-N10-C11-C12 113°; N10-C11-C12-C13 59°  0.027
4          C1-O2-C3-C4 -178°; O2-C3-C4-C5 91°; C3-C4-C5-C6 -69°; C3-N10-C11-C12 -82°; N10-C11-C12-C13 -42°  0.048

**CO/C(Cc1ccco1)=N\Cc1ccc(N)cc1**

conformer  shape                                                                                         energy above the lowest (eV)
1          C1-O2-C3-C4 9°; O2-C3-C4-C5 75°; C3-C4-C5-C6 19°; C3-N10-C11-C12 -81°; N10-C11-C12-C13 109°   0.000
2          C1-O2-C3-C4 8°; O2-C3-C4-C5 76°; C3-C4-C5-C6 18°; C3-N10-C11-C12 -80°; N10-C11-C12-C13 110°   0.007
3          C1-O2-C3-C4 16°; O2-C3-C4-C5 69°; C3-C4-C5-C6 21°; C3-N10-C11-C12 79°; N10-C11-C12-C13 66°    0.049
4          C1-O2-C3-C4 8°; O2-C3-C4-C5 73°; C3-C4-C5-C6 25°; C3-N10-C11-C12 178°; N10-C11-C12-C13 -158°  0.053

**CCCOC(=O)[C@@H](N)OC**

conformer  shape                                                                                      energy above the lowest (eV)
1          C1-C2-C3-O4 -64°; C2-C3-O4-C5 178°; C3-O4-C5-O6 1°; O4-C5-C7-N8 127°; C5-C7-N8-H19 174°    0.000
2          C1-C2-C3-O4 -178°; C2-C3-O4-C5 -82°; C3-O4-C5-O6 -1°; O4-C5-C7-N8 143°; C5-C7-N8-H19 170°  0.001
3          C1-C2-C3-O4 -63°; C2-C3-O4-C5 -178°; C3-O4-C5-O6 -1°; O4-C5-C7-N8 143°; C5-C7-N8-H19 49°   0.003
4          C1-C2-C3-O4 62°; C2-C3-O4-C5 84°; C3-O4-C5-O6 1°; O4-C5-C7-N8 141°; C5-C7-N8-H19 50°       0.007
5          C1-C2-C3-O4 -180°; C2-C3-O4-C5 -177°; C3-O4-C5-O6 0°; O4-C5-C7-N8 143°; C5-C7-N8-H19 170°  0.009

**OB(O)NCc1nc(C(F)(F)F)cs1**

conformer  shape                                                                                                                     energy above the lowest (eV)
1          H15-O1-B2-O3 163°; O1-B2-O3-H16 -5°; O1-B2-N4-C5 -12°; B2-N4-C5-C6 73°; N4-C5-C6-N7 -75°; hydrogen bond O1-H···N7 2.03 Å  0.000
2          H15-O1-B2-O3 -178°; O1-B2-O3-H16 2°; O1-B2-N4-C5 177°; B2-N4-C5-C6 -91°; N4-C5-C6-N7 -106°                                0.055
3          H15-O1-B2-O3 -2°; O1-B2-O3-H16 178°; O1-B2-N4-C5 4°; B2-N4-C5-C6 90°; N4-C5-C6-N7 95°                                     0.055
4          H15-O1-B2-O3 -3°; O1-B2-O3-H16 -1°; O1-B2-N4-C5 2°; B2-N4-C5-C6 95°; N4-C5-C6-N7 108°                                     0.127
5          H15-O1-B2-O3 -3°; O1-B2-O3-H16 -4°; O1-B2-N4-C5 -177°; B2-N4-C5-C6 92°; N4-C5-C6-N7 101°                                  0.128

**NC(=O)[C@@H]1CN[C@](Cl)(S(N)(=O)=O)C1**

conformer  shape                                                                                                     energy above the lowest (eV)
1          H14-N1-C2-O3 4°; N1-C2-C4-C5 82°; N6-C7-S9-N10 177°; C7-S9-N10-H20 -97°; hydrogen bond N1-H···O11 2.10 Å  0.000
2          H14-N1-C2-O3 -3°; N1-C2-C4-C5 69°; N6-C7-S9-N10 57°; C7-S9-N10-H20 104°; hydrogen bond N1-H···O11 2.13 Å  0.017
3          H14-N1-C2-O3 172°; N1-C2-C4-C5 84°; N6-C7-S9-N10 58°; C7-S9-N10-H20 67°; hydrogen bond N1-H···O12 2.01 Å  0.047
4          H14-N1-C2-O3 -2°; N1-C2-C4-C5 56°; N6-C7-S9-N10 -60°; C7-S9-N10-H20 -121°                                 0.090
5          H14-N1-C2-O3 -180°; N1-C2-C4-C5 -136°; N6-C7-S9-N10 -62°; C7-S9-N10-H20 97°                               0.112